## Conformers (calculated, gas phase, atoms numbered as in the SMILES, hydrogens last, from a machine-learned potential, ±0.1 kcal/mol)

### CC(C)/C=N/C(=O)CC(=O)O

conformer  shape                                                                                                                         energy above the lowest (kcal/mol)
1          C1-C2-C4-N5 121°; C4-N5-C6-O7 53°; N5-C6-C8-C9 166°; C6-C8-C9-O10 -163°; C8-C9-O11-H22 -6°; hydrogen bond O11-H···O7 1.75 Å   0.00
2          C1-C2-C4-N5 -121°; C4-N5-C6-O7 50°; N5-C6-C8-C9 170°; C6-C8-C9-O10 -167°; C8-C9-O11-H22 -5°; hydrogen bond O11-H···O7 1.74 Å  0.03
3          C1-C2-C4-N5 -3°; C4-N5-C6-O7 -33°; N5-C6-C8-C9 56°; C6-C8-C9-O10 142°; C8-C9-O11-H22 6°; hydrogen bond O11-H···N5 1.83 Å      0.64
4          C1-C2-C4-N5 118°; C4-N5-C6-O7 -33°; N5-C6-C8-C9 57°; C6-C8-C9-O10 141°; C8-C9-O11-H22 6°; hydrogen bond O11-H···N5 1.83 Å     0.99
5          C1-C2-C4-N5 119°; C4-N5-C6-O7 1°; N5-C6-C8-C9 180°; C6-C8-C9-O10 180°; C8-C9-O11-H22 0°; hydrogen bond O11-H···O7 1.75 Å      1.79

### CC(C)/C=N\C(=O)CC(=O)O

conformer  shape                                                                                                                         energy above the lowest (kcal/mol)
1          C1-C2-C4-N5 -109°; C4-N5-C6-O7 65°; N5-C6-C8-C9 70°; C6-C8-C9-O10 6°; C8-C9-O11-H22 -178°                                     0.00
2          C1-C2-C4-N5 -103°; C4-N5-C6-O7 76°; N5-C6-C8-C9 165°; C6-C8-C9-O10 -159°; C8-C9-O11-H22 -8°; hydrogen bond O11-H···O7 1.74 Å  0.58
3          C1-C2-C4-N5 125°; C4-N5-C6-O7 77°; N5-C6-C8-C9 161°; C6-C8-C9-O10 -158°; C8-C9-O11-H22 -7°; hydrogen bond O11-H···O7 1.75 Å   0.58
4          C1-C2-C4-N5 104°; C4-N5-C6-O7 -66°; N5-C6-C8-C9 -50°; C6-C8-C9-O10 133°; C8-C9-O11-H22 -178°                                  1.52

### CC(C)/C=N/C(=O)CC(F)F

conformer  shape                                                                     energy above the lowest (kcal/mol)
1          C1-C2-C4-N5 123°; C4-N5-C6-O7 51°; N5-C6-C8-C9 161°; C6-C8-C9-F10 172°    0.00
2          C1-C2-C4-N5 -121°; C4-N5-C6-O7 50°; N5-C6-C8-C9 161°; C6-C8-C9-F10 -72°   0.01
3          C1-C2-C4-N5 -120°; C4-N5-C6-O7 -50°; N5-C6-C8-C9 -163°; C6-C8-C9-F10 71°  0.18
4          C1-C2-C4-N5 -122°; C4-N5-C6-O7 -50°; N5-C6-C8-C9 -38°; C6-C8-C9-F10 -60°  0.44
5          C1-C2-C4-N5 122°; C4-N5-C6-O7 -45°; N5-C6-C8-C9 57°; C6-C8-C9-F10 -179°   0.95

### CC(C)/C=N/C(=O)CC1CCC1

conformer  shape                                                                    energy above the lowest (kcal/mol)
1          C1-C2-C4-N5 -1°; C4-N5-C6-O7 52°; N5-C6-C8-C9 169°; C6-C8-C9-C10 -69°    0.00
2          C1-C2-C4-N5 3°; C4-N5-C6-O7 49°; N5-C6-C8-C9 168°; C6-C8-C9-C10 -175°    0.01
3          C1-C2-C4-N5 118°; C4-N5-C6-O7 -48°; N5-C6-C8-C9 80°; C6-C8-C9-C10 66°    0.66
4          C1-C2-C4-N5 123°; C4-N5-C6-O7 51°; N5-C6-C8-C9 -175°; C6-C8-C9-C10 173°  0.80
5          C1-C2-C4-N5 -119°; C4-N5-C6-O7 -1°; N5-C6-C8-C9 -177°; C6-C8-C9-C10 70°  1.51